# Calculated proton affinities of O=[N+]([O-])c1cnn[nH]1 (gas phase, 298.15 K, from a machine-learned potential, ±1.9 kJ/mol)

| ion formed | atom | proton affinity (kJ/mol) |
| --- | --- | --- |
| O=[N+]([O-])c1c[nH+]n[nH]1 | N | 828.9 |
| O=[N+]([O-])c1cn[nH+][nH]1 | N | 774.7 |